# Electron affinities of radicals, computed (isolated molecules, 298.15 K, machine-learned potential, ±0.5 kcal/mol)

radical,anion,electron affinity (kcal/mol)
[NH]CCCc1cccc(F)c1,[NH-]CCCc1cccc(F)c1,25.1
C=CC1CCCCC1C[N]c1cnoc1,C=CC1CCCCC1C[N-]c1cnoc1,41.2
COCCN(C=O)C[O],COCCN(C=O)C[O-],63.0
C=CC(OC=CC([NH])=O)c1ccco1,C=CC(OC=CC([NH-])=O)c1ccco1,66.5
CC(C)(C)c1cc(C#N)c(C([NH])=O)o1,CC(C)(C)c1cc(C#N)c(C([NH-])=O)o1,79.8
C=C(C=Cc1cccs1)C([O])=O,C=C(C=Cc1cccs1)C(=O)[O-],85.2
NC(=O)C1=C[N]C([N+](=O)[O-])=N1,NC(=O)c1c[n-]c([N+](=O)[O-])n1,96.7